Conformers of COCS(=O)(=O)c1c(S(N)(=O)=O)nnc(C(=O)OC)c1C(N)=O, calculated (gas phase, atoms numbered as in the SMILES, hydrogens last, ±0.1 kcal/mol):

conformer	shape	ΔE (kcal/mol)
1	C1-O2-C3-S4 -111°; O2-C3-S4-O5 -68°; C3-S4-C7-C8 89°; C7-C8-S9-N10 82°; C8-S9-N10-H29 -61°; hydrogen bond N10-H···O6 1.99 Å; hydrogen bond N22-H···O2 2.00 Å	0.00
2	C1-O2-C3-S4 92°; O2-C3-S4-O5 85°; C3-S4-C7-C8 94°; C7-C8-S9-N10 85°; C8-S9-N10-H29 -59°; hydrogen bond N10-H···O6 1.97 Å; hydrogen bond N22-H···O17 2.11 Å	0.95
3	C1-O2-C3-S4 -92°; O2-C3-S4-O5 -81°; C3-S4-C7-C8 -95°; C7-C8-S9-N10 -83°; C8-S9-N10-H29 60°; hydrogen bond N10-H···O6 1.99 Å	1.29
4	C1-O2-C3-S4 90°; O2-C3-S4-O5 -59°; C3-S4-C7-C8 81°; C7-C8-S9-N10 71°; C8-S9-N10-H29 -90°; hydrogen bond N10-H···O6 2.06 Å	3.15
5	C1-O2-C3-S4 170°; O2-C3-S4-O5 74°; C3-S4-C7-C8 94°; C7-C8-S9-N10 84°; C8-S9-N10-H29 -87°; hydrogen bond N10-H···O6 2.06 Å; hydrogen bond N22-H···O17 2.17 Å	5.64